**Computed electron affinities of radicals (isolated molecules, 298.15 K, from a machine-learned potential, ±2 kJ/mol)**

| radical | anion | electron affinity (kJ/mol) |
| --- | --- | --- |
| O=C[CH]CCCC1CC1 | O=C[CH-]CCCC1CC1 | 184 |
| O=CCCCC[S] | O=CCCCC[S-] | 214 |
| [O]CCCCCCO | [O-]CCCCCCO | 251 |
| [O]P(=O)(O)CCCCF | O=P([O-])(O)CCCCF | 421 |